Electron affinities of radicals, calculated (isolated molecules, 298.15 K, ±3 kJ/mol)

| radical | anion | electron affinity (kJ/mol) |
| --- | --- | --- |
| COc1cccc(S(=O)(=O)[N]CC(F)(F)F)c1 | COc1cccc(S(=O)(=O)[N-]CC(F)(F)F)c1 | 347 |
| CN(C)c1c(OCC=N[O])oc(C(F)(F)F)c1C(F)(F)F | CN(C)c1c(OCC=N[O-])oc(C(F)(F)F)c1C(F)(F)F | 233 |
| [CH2]C(=O)CCC(C)c1ccccc1 | [CH2-]C(=O)CCC(C)c1ccccc1 | 202 |
| CC(=O)[CH]CC(C)c1ccccc1 | CC(=O)[CH-]CC(C)c1ccccc1 | 183 |